Tautomers, computed (gas phase, 298.15 K, ±0.5 kcal/mol)

tautomer A: tautomer B | ΔH (A to B) (kcal/mol) | ΔG (A to B) (kcal/mol) | B at equilibrium (%)
CC(O)=NC=CC=CN(C)C: CC(=O)NC=CC=CN(C)C | -10.9 | -11.3 | >99
C=C(O)N=CCC=CN(C)C: CC(=O)NC=CC=CN(C)C | -26.7 | -27.7 | >99
CC(=O)N=CCC=CN(C)C: CC(=O)NC=CC=CN(C)C | -11.3 | -11.4 | >99
C=C(O)NC=CC=CN(C)C: CC(=O)NC=CC=CN(C)C | -25.8 | -26.1 | >99
C=C(O)OC=CC=CC#N: CC(=O)OC=CC=CC#N | -26.5 | -26.8 | >99
C=C(O)OC=CC=CC=O: CC(=O)OC=CC=CC=O | -26.1 | -26.7 | >99